Conformers of C=CO[C@@H](C#CC)/C=C/c1ccc(Cl)cc1 (computed, gas phase, atoms numbered as in the SMILES, hydrogens last, ±0.1 kcal/mol):

conformer  shape                                                                     energy above the lowest (kcal/mol)
1          C1-C2-O3-C4 -4°; C2-O3-C4-C5 74°; O3-C4-C8-C9 -128°; C8-C9-C10-C11 11°    0.00
2          C1-C2-O3-C4 -3°; C2-O3-C4-C5 72°; O3-C4-C8-C9 118°; C8-C9-C10-C11 162°    0.28
3          C1-C2-O3-C4 1°; C2-O3-C4-C5 161°; O3-C4-C8-C9 129°; C8-C9-C10-C11 168°    1.17
4          C1-C2-O3-C4 1°; C2-O3-C4-C5 162°; O3-C4-C8-C9 131°; C8-C9-C10-C11 5°      1.19
5          C1-C2-O3-C4 -171°; C2-O3-C4-C5 68°; O3-C4-C8-C9 -128°; C8-C9-C10-C11 10°  1.39